## Bond strengths (computed, isolated molecules, 298.15 K, ±0.5 kcal/mol)

### C=C=CS(C)=O

bond,radicals formed,bond dissociation enthalpy (kcal/mol)
C-S,[CH]=C=C + C[S]=O,42.1
C-S,C=C=C[S]=O + [CH3],51.5
C-H,[CH]=C=CS(C)=O + [H],90.1
C-H,C=C=[C]S(C)=O + [H],93.2
C-H,[CH2]S(=O)C=C=C + [H],101.8

### C=C=C[N+](=O)[O-]

bond,radicals formed,bond dissociation enthalpy (kcal/mol)
C-N,[CH]=C=C + O=[N+][O-],47.2
C-H,[CH]=C=C[N+](=O)[O-] + [H],90.1
C-H,C=C=[C][N+](=O)[O-] + [H],103.7

### C=C=Cc1ccc(C#N)cc1

bond,radicals formed,bond dissociation enthalpy (kcal/mol)
C-H,[CH]=C=Cc1ccc(C#N)cc1 + [H],84.1
C-H,C=C=[C]c1ccc(C#N)cc1 + [H],87.0
C-C,[CH]=C=C + N#Cc1cc[c]cc1,96.5
C-H,C=C=Cc1[c]cc(C#N)cc1 + [H],113.7
C-H,C=C=Cc1c[c]c(C#N)cc1 + [H],114.4
C-C,C=C=Cc1cc[c]cc1 + [C]#N,134.4

### C=C=Cc1ccc(C)cc1

bond,radicals formed,bond dissociation enthalpy (kcal/mol)
C-H,[CH]=C=Cc1ccc(C)cc1 + [H],83.8
C-H,C=C=[C]c1ccc(C)cc1 + [H],86.2
C-H,[CH2]c1ccc(C=C=C)cc1 + [H],88.2
C-C,[CH]=C=C + Cc1cc[c]cc1,95.9
C-C,C=C=Cc1cc[c]cc1 + [CH3],103.5
C-H,C=C=Cc1c[c]c(C)cc1 + [H],112.4
C-H,C=C=Cc1[c]cc(C)cc1 + [H],112.8

### C=C=Cc1ccc(F)cc1

bond,radicals formed,bond dissociation enthalpy (kcal/mol)
C-H,[CH]=C=Cc1ccc(F)cc1 + [H],84.1
C-H,C=C=[C]c1ccc(F)cc1 + [H],86.5
C-C,[CH]=C=C + Fc1cc[c]cc1,96.3
C-H,C=C=Cc1[c]cc(F)cc1 + [H],113.3
C-H,C=C=Cc1c[c]c(F)cc1 + [H],115.0
C-F,C=C=Cc1cc[c]cc1 + [F],126.6

### C=C=Cc1ccc(OC)cc1

bond,radicals formed,bond dissociation enthalpy (kcal/mol)
C-O,C=C=Cc1ccc([O])cc1 + [CH3],61.4
C-H,[CH]=C=Cc1ccc(OC)cc1 + [H],83.6
C-H,C=C=[C]c1ccc(OC)cc1 + [H],86.0
C-C,[CH]=C=C + COc1cc[c]cc1,96.6
C-H,[CH2]Oc1ccc(C=C=C)cc1 + [H],97.5
C-O,C=C=Cc1cc[c]cc1 + C[O],102.0
C-H,C=C=Cc1c[c]c(OC)cc1 + [H],112.5
C-H,C=C=Cc1[c]cc(OC)cc1 + [H],112.8